Computed effects of one substituent (isolated molecules, 298.15 K, ±2 kJ/mol)

**Bond dissociation enthalpy**

{"substituent": "mercapto", "molecule": "OCc1cccc(NCS)c1", "product": "[NH]c1cccc(CO)c1 + [CH2]S", "bond_dissociation_enthalpy_kj_per_mol": 285.3}
{"substituent": "ethyl", "molecule": "CCCNc1cccc(CO)c1", "product": "[CH2]CC + [NH]c1cccc(CO)c1", "bond_dissociation_enthalpy_kj_per_mol": 306.8}
{"substituent": "cyclopropyl", "molecule": "OCc1cccc(NCC2CC2)c1", "product": "[NH]c1cccc(CO)c1 + [CH2]C1CC1", "bond_dissociation_enthalpy_kj_per_mol": 297.4}
{"substituent": "methoxy", "molecule": "COCNc1cccc(CO)c1", "product": "[CH2]OC + [NH]c1cccc(CO)c1", "bond_dissociation_enthalpy_kj_per_mol": 310.5}
{"substituent": "dimethylamino", "molecule": "CN(C)CNc1cccc(CO)c1", "product": "[CH2]N(C)C + [NH]c1cccc(CO)c1", "bond_dissociation_enthalpy_kj_per_mol": 283.3}
{"substituent": "methylthio", "molecule": "CSCNc1cccc(CO)c1", "product": "[CH2]SC + [NH]c1cccc(CO)c1", "bond_dissociation_enthalpy_kj_per_mol": 276.8}
{"substituent": "vinyl", "molecule": "C=CCNc1cccc(CO)c1", "product": "[CH2]C=C + [NH]c1cccc(CO)c1", "bond_dissociation_enthalpy_kj_per_mol": 243.3}
{"substituent": "methyl", "molecule": "CCNc1cccc(CO)c1", "product": "[CH2]C + [NH]c1cccc(CO)c1", "bond_dissociation_enthalpy_kj_per_mol": 305.7}
{"substituent": "hydroxymethyl", "molecule": "OCCNc1cccc(CO)c1", "product": "[CH2]CO + [NH]c1cccc(CO)c1", "bond_dissociation_enthalpy_kj_per_mol": 312.0}
{"substituent": "H", "molecule": "CNc1cccc(CO)c1", "product": "[CH3] + [NH]c1cccc(CO)c1", "bond_dissociation_enthalpy_kj_per_mol": 302.1}
{"substituent": "nitro", "molecule": "O=[N+]([O-])CNc1cccc(CO)c1", "product": "[CH2][N+](=O)[O-] + [NH]c1cccc(CO)c1", "bond_dissociation_enthalpy_kj_per_mol": 319.0}
{"substituent": "phenyl", "molecule": "OCc1cccc(NCc2ccccc2)c1", "product": "[NH]c1cccc(CO)c1 + [CH2]c1ccccc1", "bond_dissociation_enthalpy_kj_per_mol": 255.7}
{"substituent": "trifluoromethyl", "molecule": "OCc1cccc(NCC(F)(F)F)c1", "product": "[NH]c1cccc(CO)c1 + [CH2]C(F)(F)F", "bond_dissociation_enthalpy_kj_per_mol": 309.8}
{"substituent": "acetamido", "molecule": "CC(=O)NCNc1cccc(CO)c1", "product": "[CH2]NC(C)=O + [NH]c1cccc(CO)c1", "bond_dissociation_enthalpy_kj_per_mol": 296.5}
{"substituent": "methylsulfonyl", "molecule": "CS(=O)(=O)CNc1cccc(CO)c1", "product": "[CH2]S(C)(=O)=O + [NH]c1cccc(CO)c1", "bond_dissociation_enthalpy_kj_per_mol": 320.2}
{"substituent": "methoxycarbonyl", "molecule": "COC(=O)CNc1cccc(CO)c1", "product": "[CH2]C(=O)OC + [NH]c1cccc(CO)c1", "bond_dissociation_enthalpy_kj_per_mol": 291.9}
{"substituent": "benzyl", "molecule": "OCc1cccc(NCCc2ccccc2)c1", "product": "[NH]c1cccc(CO)c1 + [CH2]Cc1ccccc1", "bond_dissociation_enthalpy_kj_per_mol": 315.5}
{"substituent": "acetoxy", "molecule": "CC(=O)OCNc1cccc(CO)c1", "product": "[CH2]OC(C)=O + [NH]c1cccc(CO)c1", "bond_dissociation_enthalpy_kj_per_mol": 327.3}
{"substituent": "carbamoyl", "molecule": "NC(=O)CNc1cccc(CO)c1", "product": "[CH2]C(N)=O + [NH]c1cccc(CO)c1", "bond_dissociation_enthalpy_kj_per_mol": 299.6}
{"substituent": "amino", "molecule": "NCNc1cccc(CO)c1", "product": "[CH2]N + [NH]c1cccc(CO)c1", "bond_dissociation_enthalpy_kj_per_mol": 288.8}

**Deprotonation enthalpy**

{"substituent": "amino", "molecule": "CC(=O)OCNC(=O)C(N)N", "product": "CC(=O)OCNC(=O)[C-](N)N", "deprotonation_enthalpy_kj_per_mol": 1552.1}
{"substituent": "acetamido", "molecule": "CC(=O)NC(N)C(=O)NCOC(C)=O", "product": "CC(=O)N[C-](N)C(=O)NCOC(C)=O", "deprotonation_enthalpy_kj_per_mol": 1514.0}
{"substituent": "cyano", "molecule": "CC(=O)OCNC(=O)C(N)C#N", "product": "CC(=O)OCNC(=O)[C-](N)C#N", "deprotonation_enthalpy_kj_per_mol": 1418.3}
{"substituent": "cyclopropyl", "molecule": "CC(=O)OCNC(=O)C(N)C1CC1", "product": "CC(=O)OCNC(=O)[C-](N)C1CC1", "deprotonation_enthalpy_kj_per_mol": 1543.9}
{"substituent": "vinyl", "molecule": "C=CC(N)C(=O)NCOC(C)=O", "product": "C=C[C-](N)C(=O)NCOC(C)=O", "deprotonation_enthalpy_kj_per_mol": 1471.3}
{"substituent": "fluoro", "molecule": "CC(=O)OCNC(=O)C(N)F", "product": "CC(=O)OCNC(=O)[C-](N)F", "deprotonation_enthalpy_kj_per_mol": 1551.5}
{"substituent": "nitro", "molecule": "CC(=O)OCNC(=O)C(N)[N+](=O)[O-]", "product": "CC(=O)OCNC(=O)[C-](N)[N+](=O)[O-]", "deprotonation_enthalpy_kj_per_mol": 1381.0}
{"substituent": "dimethylamino", "molecule": "CC(=O)OCNC(=O)C(N)N(C)C", "product": "CC(=O)OCNC(=O)[C-](N)N(C)C", "deprotonation_enthalpy_kj_per_mol": 1543.4}
{"substituent": "carboxy", "molecule": "CC(=O)OCNC(=O)C(N)C(=O)O", "product": "CC(=O)OCNC(=O)[C-](N)C(=O)O", "deprotonation_enthalpy_kj_per_mol": 1405.1}
{"substituent": "hydroxymethyl", "molecule": "CC(=O)OCNC(=O)C(N)CO", "product": "CC(=O)OCNC(=O)[C-](N)CO", "deprotonation_enthalpy_kj_per_mol": 1512.8}
{"substituent": "hydroxy", "molecule": "CC(=O)OCNC(=O)C(N)O", "product": "CC(=O)OCNC(=O)[C-](N)O", "deprotonation_enthalpy_kj_per_mol": 1552.2}
{"substituent": "ethyl", "molecule": "CCC(N)C(=O)NCOC(C)=O", "product": "CC[C-](N)C(=O)NCOC(C)=O", "deprotonation_enthalpy_kj_per_mol": 1550.0}
{"substituent": "methoxycarbonyl", "molecule": "COC(=O)C(N)C(=O)NCOC(C)=O", "product": "COC(=O)[C-](N)C(=O)NCOC(C)=O", "deprotonation_enthalpy_kj_per_mol": 1429.4}
{"substituent": "benzyl", "molecule": "CC(=O)OCNC(=O)C(N)Cc1ccccc1", "product": "CC(=O)OCNC(=O)[C-](N)Cc1ccccc1", "deprotonation_enthalpy_kj_per_mol": 1524.2}
{"substituent": "tert-butyl", "molecule": "CC(=O)OCNC(=O)C(N)C(C)(C)C", "product": "CC(=O)OCNC(=O)[C-](N)C(C)(C)C", "deprotonation_enthalpy_kj_per_mol": 1544.8}
{"substituent": "aminomethyl", "molecule": "CC(=O)OCNC(=O)C(N)CN", "product": "CC(=O)OCNC(=O)[C-](N)CN", "deprotonation_enthalpy_kj_per_mol": 1539.4}
{"substituent": "acetoxy", "molecule": "CC(=O)OCNC(=O)C(N)OC(C)=O", "product": "CC(=O)OCNC(=O)[C-](N)OC(C)=O", "deprotonation_enthalpy_kj_per_mol": 1531.9}
{"substituent": "methoxy", "molecule": "COC(N)C(=O)NCOC(C)=O", "product": "CO[C-](N)C(=O)NCOC(C)=O", "deprotonation_enthalpy_kj_per_mol": 1551.6}
{"substituent": "methylsulfonyl", "molecule": "CC(=O)OCNC(=O)C(N)S(C)(=O)=O", "product": "CC(=O)OCNC(=O)[C-](N)S(C)(=O)=O", "deprotonation_enthalpy_kj_per_mol": 1429.8}
{"substituent": "trifluoromethyl", "molecule": "CC(=O)OCNC(=O)C(N)C(F)(F)F", "product": "CC(=O)OCNC(=O)[C-](N)C(F)(F)F", "deprotonation_enthalpy_kj_per_mol": 1472.4}